Calculated tautomers (gas phase, 298.15 K, ±0.02 eV)

tautomer A: tautomer B; ΔH (A to B) (eV); ΔG (A to B) (eV)
C=C(O)c1cnc(C(=O)OC)nc1: COC(=O)c1ncc(C(C)=O)cn1; -0.460; -0.478
COC(=O)c1ncc(C(=N)O)cn1: COC(=O)c1ncc(C(N)=O)cn1; -0.494; -0.511
COC(O)=c1ncc(=C2CC2)cn1: COC(=O)c1ncc(C2CC2)cn1; -1.788; -1.788
COC(O)=c1ncc(=Cc2ccccc2)cn1: COC(=O)c1ncc(Cc2ccccc2)cn1; -1.250; -1.279
COC(O)=C1N=CC(=N)C=N1: COC(=O)c1ncc(N)cn1; -1.289; -1.311
COC(=O)C1N=CC(=N)C=N1: COC(=O)c1ncc(N)cn1; -1.142; -1.144
COC(O)=C1N=CC(=NC(C)=O)C=N1: COC(=O)c1ncc(NC(C)=O)cn1; -1.445; -1.475
C=C(O)N=C1C=NC(C(=O)OC)N=C1: COC(=O)c1ncc(NC(C)=O)cn1; -2.051; -2.099
COC(=O)C1N=CC(=NC(C)=O)C=N1: COC(=O)c1ncc(NC(C)=O)cn1; -1.393; -1.397
C=C(O)N=C1C=NC(=C(O)OC)N=C1: COC(=O)c1ncc(NC(C)=O)cn1; -2.170; -2.229
COC(=O)C1=NCC(=S)C=N1: COC(=O)c1ncc(S)cn1; -1.178; -1.183
COC(=O)C1N=CC(=S)C=N1: COC(=O)c1ncc(S)cn1; -1.053; -1.081
COC(O)=C1N=CC(=S)C=N1: COC(=O)c1ncc(S)cn1; -0.933; -0.982
COC1=CNC(=C(C)C)N=C1: COc1cnc(C(C)C)nc1; -1.137; -1.093